**Isomers, computed (gas phase, 298.15 K)**

C15H25N5O2S2 (±1 kcal/mol)

isomer: relative enthalpy (kcal/mol)
- Cc1nc2c(s1)C[C@@](O)(CC(=O)[C@@H]1CCCSC1)[C@H](NN)NCN2: 0.0
- CC(C)[C@@H]1CCS[C@@H]2NCCC[C@]21NC(=O)Nc1cc(NO)ns1: 0.4
- C[C@@H]([C@@H]1CCC[C@H]2SCCC[C@@H]12)[C@H](Oc1nnn[nH]1)SC/C=N/O: 45.5

C12H15N (±0.2 kcal/mol)

- NCc1cccc(/C=C/C2CC2)c1: 0.0
- NCc1cccc(/C=C\C2CC2)c1: 0.4